## Vibrations, calculated (gas phase, harmonic)

### O=S(=O)(c1ncn[nH]1)c1cccc(/N=C\C2CCNCC2)c1NO, C14H18N6O3S

Harmonic vibrations (cm^-1): 12, 28, 33, 43, 60, 71, 90, 114, 129, 152, 167, 201, 209, 212, 240, 277, 287, 300, 321, 336, 352, 367, 397, 415, 430, 465, 482, 502, 525, 549, 564, 576, 578, 606, 624, 665, 675, 691, 717, 764, 773, 784, 817, 821, 841, 851, 872, 900, 904, 922, 935, 943, 964, 973, 990, 994, 1001, 1033, 1034, 1076, 1093, 1109, 1112, 1122, 1135, 1154, 1182, 1185, 1195, 1200, 1208, 1249, 1258, 1263, 1284, 1284, 1302, 1305, 1309, 1328, 1359, 1367, 1371, 1380, 1386, 1394, 1404, 1405, 1424, 1470, 1476, 1482, 1490, 1492, 1493, 1500, 1501, 1537, 1542, 1620, 1637, 1706, 3010, 3012, 3027, 3031, 3047, 3068, 3087, 3091, 3093, 3097, 3190, 3207, 3224, 3279, 3492, 3507, 3521, 3692
Zero-point energy: 880 kJ/mol
Entropy at 298.15 K (vibrations below 60 cm^-1 counted as 60): 631.2 J/(mol K)
Rotational constants (GHz): 0.493, 0.121, 0.119

### O=S(=O)(c1ncnc2ncoc12)[C@H]1C[C@H]2CCCO[C@H]21, C12H13N3O4S

Harmonic vibrations (cm^-1): 22, 38, 48, 78, 110, 140, 166, 189, 216, 238, 253, 290, 306, 316, 326, 350, 410, 454, 484, 501, 521, 539, 593, 602, 622, 644, 667, 679, 686, 737, 821, 836, 856, 862, 887, 917, 918, 925, 937, 948, 975, 979, 992, 1029, 1034, 1080, 1087, 1111, 1120, 1152, 1160, 1168, 1173, 1214, 1230, 1233, 1241, 1247, 1258, 1276, 1289, 1312, 1321, 1329, 1353, 1357, 1369, 1382, 1383, 1401, 1402, 1412, 1474, 1482, 1492, 1503, 1510, 1554, 1617, 1639, 2994, 3027, 3043, 3052, 3070, 3077, 3078, 3095, 3100, 3108, 3163, 3204, 3280
Zero-point energy: 668 kJ/mol
Entropy at 298.15 K (vibrations below 60 cm^-1 counted as 60): 530.5 J/(mol K)
Rotational constants (GHz): 0.487, 0.312, 0.257

### O=S(=O)(c1ncnc2ncoc12)[C@H]1C[C@@H]2CCCO[C@H]21, C12H13N3O4S

Harmonic vibrations (cm^-1): 14, 26, 57, 99, 116, 136, 183, 225, 228, 234, 242, 276, 310, 321, 334, 352, 401, 465, 485, 511, 518, 551, 577, 598, 619, 627, 663, 682, 716, 737, 789, 821, 841, 865, 881, 900, 917, 918, 922, 964, 976, 983, 1000, 1027, 1052, 1079, 1104, 1107, 1138, 1156, 1164, 1179, 1191, 1199, 1220, 1234, 1244, 1248, 1253, 1274, 1302, 1312, 1319, 1336, 1350, 1353, 1376, 1384, 1396, 1401, 1424, 1446, 1473, 1484, 1491, 1502, 1509, 1556, 1619, 1644, 2951, 2996, 3030, 3042, 3080, 3087, 3089, 3100, 3120, 3132, 3151, 3209, 3280
Zero-point energy: 669 kJ/mol
Entropy at 298.15 K (vibrations below 60 cm^-1 counted as 60): 526.9 J/(mol K)
Rotational constants (GHz): 0.513, 0.279, 0.236

### O=S(=O)(c1ncns1)[C@H]1C[C@H]2CCS[C@H]2[C@H]2CCO[C@H]2CN1, C13H19N3O3S3

Harmonic vibrations (cm^-1): 19, 27, 46, 60, 84, 95, 119, 126, 142, 160, 176, 180, 207, 223, 238, 240, 286, 306, 323, 347, 368, 398, 414, 452, 477, 515, 532, 544, 574, 593, 618, 634, 656, 682, 689, 709, 716, 755, 782, 787, 795, 845, 861, 884, 886, 888, 928, 934, 963, 980, 1004, 1008, 1016, 1028, 1060, 1076, 1092, 1094, 1106, 1114, 1158, 1170, 1174, 1185, 1190, 1192, 1200, 1213, 1226, 1232, 1246, 1269, 1289, 1298, 1299, 1305, 1310, 1320, 1346, 1353, 1361, 1366, 1374, 1380, 1387, 1390, 1394, 1411, 1424, 1431, 1481, 1489, 1498, 1500, 1506, 1508, 1520, 1537, 3004, 3010, 3033, 3039, 3050, 3057, 3059, 3065, 3067, 3070, 3089, 3097, 3100, 3113, 3120, 3126, 3129, 3238, 3601
Zero-point energy: 866 kJ/mol
Entropy at 298.15 K (vibrations below 60 cm^-1 counted as 60): 612.6 J/(mol K)
Rotational constants (GHz): 0.431, 0.137, 0.122

### O=S(=O)(c1ncns1)[C@H]1C[C@H]2CCS[C@@H]2[C@H]2CCO[C@@H]2CN1, C13H19N3O3S3

Harmonic vibrations (cm^-1): 22, 30, 34, 61, 74, 88, 105, 140, 152, 159, 180, 198, 212, 225, 248, 265, 295, 309, 324, 342, 384, 396, 402, 431, 483, 513, 532, 538, 560, 575, 613, 639, 656, 674, 690, 708, 745, 765, 788, 807, 850, 859, 868, 885, 903, 917, 927, 950, 960, 970, 1004, 1012, 1028, 1041, 1076, 1093, 1101, 1104, 1112, 1119, 1146, 1164, 1170, 1173, 1194, 1196, 1207, 1214, 1219, 1234, 1256, 1276, 1288, 1295, 1298, 1301, 1307, 1310, 1337, 1347, 1356, 1360, 1365, 1376, 1380, 1386, 1396, 1403, 1413, 1426, 1490, 1492, 1502, 1505, 1506, 1510, 1529, 1531, 2997, 3005, 3028, 3029, 3037, 3043, 3044, 3050, 3057, 3063, 3067, 3087, 3091, 3107, 3116, 3121, 3127, 3238, 3558
Zero-point energy: 867 kJ/mol
Entropy at 298.15 K (vibrations below 60 cm^-1 counted as 60): 611.5 J/(mol K)
Rotational constants (GHz): 0.387, 0.146, 0.117

### O=S(=O)(c1ncon1)[C@H]1CCNCOCC1, C8H13N3O4S

Harmonic vibrations (cm^-1): 36, 46, 50, 86, 153, 167, 170, 199, 222, 229, 278, 326, 334, 354, 381, 385, 433, 478, 499, 554, 562, 627, 642, 732, 751, 777, 822, 851, 892, 901, 904, 912, 975, 982, 988, 1018, 1027, 1061, 1082, 1126, 1143, 1156, 1176, 1189, 1195, 1223, 1234, 1280, 1293, 1299, 1321, 1323, 1328, 1346, 1381, 1393, 1397, 1409, 1418, 1446, 1476, 1486, 1490, 1497, 1499, 1508, 1524, 1569, 2975, 2991, 3036, 3043, 3048, 3050, 3073, 3077, 3094, 3106, 3125, 3278, 3579
Zero-point energy: 607 kJ/mol
Entropy at 298.15 K (vibrations below 60 cm^-1 counted as 60): 502.3 J/(mol K)
Rotational constants (GHz): 0.879, 0.340, 0.278